Bond dissociation enthalpy by substituent (computed, gas phase, 298.15 K, from a machine-learned potential, ±2 kJ/mol):

substituent	molecule	product	bond dissociation enthalpy (kJ/mol)
hydroxy	OCC(CO)c1cccs1	O[CH]C(CO)c1cccs1 + [H]	391.4
methoxycarbonyl	COC(=O)CC(CO)c1cccs1	COC(=O)CC([CH]O)c1cccs1 + [H]	393.0
mercapto	OCC(CS)c1cccs1	O[CH]C(CS)c1cccs1 + [H]	395.2
H	CC(CO)c1cccs1	CC([CH]O)c1cccs1 + [H]	396.6
4-methylphenyl	Cc1ccc(CC(CO)c2cccs2)cc1	Cc1ccc(CC([CH]O)c2cccs2)cc1 + [H]	397.3
acetamido	CC(=O)NCC(CO)c1cccs1	CC(=O)NCC([CH]O)c1cccs1 + [H]	398.2
vinyl	C=CCC(CO)c1cccs1	C=CCC([CH]O)c1cccs1 + [H]	400.5
propynyl	CC#CCC(CO)c1cccs1	CC#CCC([CH]O)c1cccs1 + [H]	402.6

substituent	molecule	product	bond dissociation enthalpy (kJ/mol)
4-aminophenyl	C=CC(C=O)c1ccc(N)cc1	[CH]=C + Nc1ccc([CH]C=O)cc1	332.0
acetamido	C=CC(C=O)NC(C)=O	[CH]=C + CC(=O)N[CH]C=O	332.3
4-methylphenyl	C=CC(C=O)c1ccc(C)cc1	[CH]=C + Cc1ccc([CH]C=O)cc1	338.2
propynyl	C=CC(C#CC)C=O	[CH]=C + CC#C[CH]C=O	339.9
4-chlorophenyl	C=CC(C=O)c1ccc(Cl)cc1	[CH]=C + O=C[CH]c1ccc(Cl)cc1	340.4
methoxy	C=CC(C=O)OC	[CH]=C + CO[CH]C=O	351.5
phenoxy	C=CC(C=O)Oc1ccccc1	[CH]=C + O=C[CH]Oc1ccccc1	360.1
cyano	C=CC(C#N)C=O	[CH]=C + N#C[CH]C=O	366.1
carbamoyl	C=CC(C=O)C(N)=O	[CH]=C + NC(=O)[CH]C=O	369.7
acetyl	C=CC(C=O)C(C)=O	[CH]=C + CC(=O)[CH]C=O	370.4
methoxycarbonyl	C=CC(C=O)C(=O)OC	[CH]=C + COC(=O)[CH]C=O	374.0
benzyl	C=CC(C=O)Cc1ccccc1	[CH]=C + O=C[CH]Cc1ccccc1	376.1
ethyl	C=CC(C=O)CC	[CH]=C + CC[CH]C=O	376.9
allyl	C=CCC(C=C)C=O	C=CC[CH]C=O + [CH]=C	377.9
propargyl	C#CCC(C=C)C=O	C#CC[CH]C=O + [CH]=C	381.5
aminomethyl	C=CC(C=O)CN	[CH]=C + NC[CH]C=O	383.4
silyl	C=CC([SiH3])C=O	[CH]=C + O=C[CH][SiH3]	386.5
H	C=CCC=O	[CH]=C + [CH2]C=O	388.1
trifluoromethyl	C=CC(C=O)C(F)(F)F	[CH]=C + O=C[CH]C(F)(F)F	397.6
methylsulfonyl	C=CC(C=O)S(C)(=O)=O	[CH]=C + CS(=O)(=O)[CH]C=O	407.2